## Bonds broken and formed, calculated (isolated molecules, 298.15 K, bond dissociation enthalpies in kcal/mol, machine-learned potential, ±0.7 kcal/mol)

Cc1ccc(C(=O)Oc2c(N)cccc2S(N)(=O)=O)[nH]1 + chloromethane, CCl → methane, C + Cc1ccc(C(=O)Oc2c(N)ccc(Cl)c2S(N)(=O)=O)[nH]1; broken H-C in Cc1ccc(C(=O)Oc2c(N)cccc2S(N)(=O)=O)[nH]1 116.0, C-Cl in chloromethane, CCl 83.6; formed H-C in methane, C 104.7, C-Cl in Cc1ccc(C(=O)Oc2c(N)ccc(Cl)c2S(N)(=O)=O)[nH]1 91.1; ΔH 199.6 - 195.8 = 3.8 kcal/mol